Conformers, computed (isolated molecules, atoms numbered as in the SMILES, hydrogens last, ±0.4 kJ/mol)

CC(=O)N[C@@H]1NCC[C@@H]2CNCC[C@@]21[C@H](C)c1ccccc1:

conformer: shape | relative energy (kJ/mol)
- 1: C1-C2-N4-C5 176°; C2-N4-C5-N6 -121°; C13-C14-C15-C16 160°; C14-C15-C17-C18 -84°; N4 on C5 equatorial; C10 on C9 equatorial; C13 on C14 axial; C15 on C14 equatorial; C8 on C9 axial; C15 on C14 axial; C5 on C14 equatorial | 0.00
- 2: C1-C2-N4-C5 166°; C2-N4-C5-N6 -100°; C13-C14-C15-C16 -62°; C14-C15-C17-C18 -105°; N4 on C5 equatorial; C10 on C9 equatorial; C13 on C14 axial; C15 on C14 equatorial; C8 on C9 axial; C15 on C14 axial; C5 on C14 equatorial | 1.38
- 3: C1-C2-N4-C5 173°; C2-N4-C5-N6 -109°; C13-C14-C15-C16 -66°; C14-C15-C17-C18 -107° | 10.87
- 4: C1-C2-N4-C5 -177°; C2-N4-C5-N6 -138°; C13-C14-C15-C16 -47°; C14-C15-C17-C18 -90° | 12.86
- 5: C1-C2-N4-C5 173°; C2-N4-C5-N6 -135°; C13-C14-C15-C16 -47°; C14-C15-C17-C18 91° | 12.92

CC(=O)N[C@@H]1NCC[C@H]2CNCC[C@@]21[C@@H](C)c1ccccc1:

- 1: C1-C2-N4-C5 178°; C2-N4-C5-N6 -65°; C13-C14-C15-C16 -73°; C14-C15-C17-C18 98°; N4 on C5 axial; C10 on C9 equatorial; C13 on C14 equatorial; C15 on C14 axial; C8 on C9 equatorial; C15 on C14 axial; C5 on C14 equatorial | 0.00
- 2: C1-C2-N4-C5 177°; C2-N4-C5-N6 -65°; C13-C14-C15-C16 -42°; C14-C15-C17-C18 98°; N4 on C5 axial; C10 on C9 equatorial; C13 on C14 equatorial; C15 on C14 axial; C8 on C9 equatorial; C15 on C14 axial; C5 on C14 equatorial | 8.36
- 3: C1-C2-N4-C5 -172°; C2-N4-C5-N6 -89°; C13-C14-C15-C16 166°; C14-C15-C17-C18 91° | 11.38
- 4: C1-C2-N4-C5 -179°; C2-N4-C5-N6 -65°; C13-C14-C15-C16 -49°; C14-C15-C17-C18 113° | 12.68
- 5: C1-C2-N4-C5 -7°; C2-N4-C5-N6 -91°; C13-C14-C15-C16 -73°; C14-C15-C17-C18 -86°; N4 on C5 axial; C10 on C9 equatorial; C13 on C14 equatorial; C15 on C14 axial; C8 on C9 equatorial; C15 on C14 axial; C5 on C14 equatorial | 17.15